Computed bond strengths (gas phase, 298.15 K, some bonds left out, ±0.02 eV):

O=C(O)C1CCCC(Cl)N1

| bond | radicals formed | bond dissociation enthalpy (eV) |
| --- | --- | --- |
| C-O | O=[C]C1CCCC(Cl)N1 + hydroxyl radical ([OH]) | 4.757 |
| C-H | O=C(O)C1[CH]CCC(Cl)N1 + hydrogen atom ([H]) | 4.383 |
| N-H | O=C(O)C1CCCC(Cl)[N]1 + hydrogen atom ([H]) | 4.355 |
| C-H | O=C(O)C1C[CH]CC(Cl)N1 + hydrogen atom ([H]) | 4.327 |
| C-H | O=C(O)C1CC[CH]C(Cl)N1 + hydrogen atom ([H]) | 4.252 |
| C-H | O=C(O)C1CCC[C](Cl)N1 + hydrogen atom ([H]) | 4.149 |
| C-C | O=[C]O + ClC1CCC[CH]N1 | 3.748 |
| C-Cl | O=C(O)C1CCC[CH]N1 + chlorine atom ([Cl]) | 3.625 |

O=C(O)C1CCCC(F)N1

| bond | radicals formed | bond dissociation enthalpy (eV) |
| --- | --- | --- |
| C-F | O=C(O)C1CCC[CH]N1 + fluorine atom ([F]) | 4.974 |
| O-H | [O]C(=O)C1CCCC(F)N1 + hydrogen atom ([H]) | 4.787 |
| C-O | O=[C]C1CCCC(F)N1 + hydroxyl radical ([OH]) | 4.745 |
| C-H | O=C(O)C1[CH]CCC(F)N1 + hydrogen atom ([H]) | 4.389 |
| C-H | O=C(O)C1CC[CH]C(F)N1 + hydrogen atom ([H]) | 4.365 |
| C-H | O=C(O)C1C[CH]CC(F)N1 + hydrogen atom ([H]) | 4.321 |
| N-H | O=C(O)C1CCCC(F)[N]1 + hydrogen atom ([H]) | 4.290 |
| C-H | O=C(O)C1CCC[C](F)N1 + hydrogen atom ([H]) | 4.281 |
| C-C | O=[C]O + FC1CCC[CH]N1 | 3.744 |